Isomers, computed (gas phase, 298.15 K)

C7H9NO4 (±0.9 kJ/mol):

isomer: ΔH relative to the lowest isomer listed (kJ/mol)
O=C1O[C@@H]([N+](=O)[O-])C[C@@H]1C1CC1: 0.0
O=C1O[C@@H]([N+](=O)[O-])C[C@H]1C1CC1: 3.4

C10H14O2 (±0.9 kJ/mol):

COC(=O)/C(=C/C1CC1)C1CC1: 0.0
COC(=O)/C(=C\C1CC1)C1CC1: 3.5

C6H7ClO (±0.8 kJ/mol):

O[C@H]1C=C[C@H](Cl)C=C1: 0.0
O[C@H]1C=C[C@@H](Cl)C=C1: 0.2

C9H10O (±1.9 kJ/mol):

Cc1ccc(/C=C\O)cc1: 0.0
OC/C=C/c1ccccc1: 26.2
C/C=C\Oc1ccccc1: 47.3
C=C(C)/C=C/c1ccco1: 95.2
C=CC/C=C/c1ccco1: 128.6
C(=C\C1CC1)/c1ccco1: 152.7
C#C/C=C/OC(C=C)C=C: 343.3
C#CC/C=C/OCC#CC: 396.8

C15H27N5O3 (±4 kJ/mol):

CC(=O)N[C@@H]1NC[C@@H]2CCC[C@@H]2[C@@H](OC(=O)N2CCNC2)[C@H]1N: 0.0
CO[C@@H]1C[C@H]2CCN[C@@]2(C(=O)N[C@@H]2NCO[C@H]3CCCN[C@@H]23)N1: 122.6
COc1[nH]cnc1C(=O)NC[C@@H](C)C[C@H]1CCNCC[C@H]1NO: 257.4
CC[C@@H]1CCC[C@H](OC)[C@@](C)(/C=N/O)C[C@@H]1[C@@H](O)c1nn[nH]n1: 415.4
N#CCN[C@@]1(O[C@H]2CC[C@@H]3CNC[C@@H]3C2)C[C@@H](NO)C[C@@H]1NO: 454.3

C5H5N (±1.2 kJ/mol):

C=C/C=C\C#N: 0.0
C#CCCC#N: 71.0
C#C[C@@H](C)C#N: 83.5
[C-]#[N+]CC#CC: 166.3

C12H18 (±2 kJ/mol):

Cc1ccc(CCC(C)C)cc1: 0.0
CC(C)(C)CCc1ccccc1: 1.6
C[C@@H](c1ccccc1)C(C)(C)C: 4.1
CCCCCc1ccc(C)cc1: 6.1
CC[C@@H](c1ccccc1)C(C)C: 7.2
CC(C)[C@@H](C)Cc1ccccc1: 8.2
CC(C)CCCc1ccccc1: 10.6
CCCCCCc1ccccc1: 15.9
C=C(C)/C=C/C=C/C=C/C(C)C: 176.4
C=CC/C=C/C=C/C=C/C(C)C: 210.4
CC/C=C/C=C/C=C/C1CCC1: 229.7
C(=CCC1CCC1)=CC1CCC1: 338.2

C7H10O4S (±2 kJ/mol):

CS[C@@H]1C(=O)OC[C@H]1CC(=O)O: 0.0
CS/C(O)=C/C(=O)COC(C)=O: 67.0
CC#CCOC(=O)CS(C)(=O)=O: 255.5
CC#C[C@@H](O)C(=O)CS(C)(=O)=O: 287.9